# Computed vibrations of C#CC/C=C\C(=C)c1ccncc1, C12H11N (isolated molecules, harmonic)

Harmonic vibrations (cm^-1): 32, 47, 55, 103, 145, 201, 226, 291, 336, 366, 386, 395, 445, 488, 534, 615, 648, 651, 672, 687, 715, 764, 793, 797, 850, 888, 920, 940, 946, 974, 983, 1001, 1005, 1009, 1061, 1090, 1107, 1132, 1224, 1242, 1251, 1276, 1311, 1330, 1358, 1436, 1439, 1457, 1477, 1531, 1596, 1644, 1664, 1693, 2174, 3047, 3097, 3147, 3150, 3172, 3174, 3174, 3197, 3201, 3244, 3464
Zero-point energy: 120.8 kcal/mol
Entropy at 298.15 K (vibrations below 60 cm^-1 counted as 60): 454.2 J/(mol K)
Rotational constants (GHz): 2.504, 0.361, 0.330